**Computed tautomers (gas phase, 298.15 K, ±1.4 to 3 kJ/mol)**

tautomer A: tautomer B, ΔH (A to B) (kJ/mol), ΔG (A to B) (kJ/mol)
- [O-][N+](O)=C1CN1c1ccccc1: O=[N+]([O-])C1CN1c1ccccc1, -122, -120
- CN(CC1CO1)C(O)=Cc1ccc(C#N)cc1: CN(CC1CO1)C(=O)Cc1ccc(C#N)cc1, -68, -73
- O=S(=O)(Nc1nnn[nH]1)C1CN=C2C=NNC=C21: O=S(=O)(Nc1nn[nH]n1)C1CNc2cnncc21, -7, -7
- O=S(=O)(Nc1nn[nH]n1)C1CN=C2C=NNC=C21: O=S(=O)(Nc1nn[nH]n1)C1CNc2cnncc21, -18, -16
- O=S(=O)(N=c1[nH]nn[nH]1)C1CN=C2C=NNC=C21: O=S(=O)(Nc1nn[nH]n1)C1CNc2cnncc21, -12, -11
- O=S(=O)(N=c1nn[nH][nH]1)C1CN=C2C=NNC=C21: O=S(=O)(Nc1nn[nH]n1)C1CNc2cnncc21, -105, -103
- CN(C)N1CCC(CO)C=C1O: CN(C)N1CCC(CO)CC1=O, -74, -79
- C=C(O)C=C(O)Nc1cccc(CO)c1: CC(=O)CC(=O)Nc1cccc(CO)c1, -122, -124
- C=C(O)CC(=O)Nc1cccc(CO)c1: CC(=O)CC(=O)Nc1cccc(CO)c1, -47, -51
- CC(O)=CC(=O)Nc1cccc(CO)c1: CC(=O)CC(=O)Nc1cccc(CO)c1, 4, 0
- CC(=O)CC(O)=Nc1cccc(CO)c1: CC(=O)CC(=O)Nc1cccc(CO)c1, -55, -54
- OC(=CF)c1cccc(O)c1: O=C(CF)c1cccc(O)c1, -34, -35
- O=C1C=CC=C(C(=O)CF)C1: O=C(CF)c1cccc(O)c1, -77, -73
- O=C1C=CC=C(C(O)=CF)C1: O=C(CF)c1cccc(O)c1, -99, -97
- O=[N+]([O-])c1ccc(C=C(O)CC(O)Cl)cc1: O=C(Cc1ccc([N+](=O)[O-])cc1)CC(O)Cl, -28, -27
- O=[N+]([O-])c1ccc(CC(O)=CC(O)Cl)cc1: O=C(Cc1ccc([N+](=O)[O-])cc1)CC(O)Cl, -40, -38
- C=C(O)Nc1cccc2cc[nH]c12: CC(=O)Nc1cccc2cc[nH]c12, -105, -106
- CC(O)=Nc1cccc2cc[nH]c12: CC(=O)Nc1cccc2cc[nH]c12, -47, -48
- C=C(O)CSCF: CC(=O)CSCF, -44, -47
- CC(O)=CSCF: CC(=O)CSCF, -22, -24
- OC(O)=Cc1cccnc1: O=C(O)Cc1cccnc1 (3-carboxymethylpyridine), -88, -88
- OCC1=CSCC1=S: OCc1cscc1S, -34, -34
- CC#CC=C(O)CC1CC1: CC#CCC(=O)CC1CC1, -11, -12
- CC#CCC(O)=CC1CC1: CC#CCC(=O)CC1CC1, -35, -36